# Isomers of C6H9FOS, calculated (gas phase, 298.15 K, machine-learned potential, ±0.008 eV)

isomer: relative enthalpy (eV)
- C[S@](=O)/C=C/[C@H]1C[C@@H]1F: 0.000
- C[S@](=O)/C=C/[C@@H]1C[C@H]1F: 0.041
- C[S@](=O)/C=C/[C@H]1C[C@H]1F: 0.080
- C[S@](=O)/C=C/[C@@H]1C[C@@H]1F: 0.090